Conformers (calculated, gas phase, atoms numbered as in the SMILES, hydrogens last, ±0.004 eV)

CSC(=N)Cc1cccs1

conformer	shape	energy above the lowest (eV)
1	C1-S2-C3-N4 1°; S2-C3-C5-C6 -173°; C3-C5-C6-C7 -91°	0.000
2	C1-S2-C3-N4 -3°; S2-C3-C5-C6 -107°; C3-C5-C6-C7 82°	0.069
3	C1-S2-C3-N4 0°; S2-C3-C5-C6 -65°; C3-C5-C6-C7 -70°	0.086
4	C1-S2-C3-N4 -3°; S2-C3-C5-C6 -88°; C3-C5-C6-C7 -81°	0.091

CSC(C)=N

conformer	shape	energy above the lowest (eV)
1	C1-S2-C3-C4 -180°	0.000
2	C1-S2-C3-C4 1°	0.113

CSCC(=N)C1CC1

conformer	shape	energy above the lowest (eV)
1	C1-S2-C3-C4 -60°; S2-C3-C4-N5 114°; C3-C4-C6-C7 -145°	0.000
2	C1-S2-C3-C4 64°; S2-C3-C4-N5 -112°; C3-C4-C6-C7 143°	0.031
3	C1-S2-C3-C4 -68°; S2-C3-C4-N5 106°; C3-C4-C6-C7 179°	0.037